**Reaction enthalpies from bond strengths, computed (gas phase, 298.15 K, bond dissociation enthalpies in kcal/mol, ±0.6 kcal/mol)**

BrC(CCC1CO1)c1ccncc1 + Br (hydrogen bromide) → BrC1CO1 (bromooxirane) + CCC(Br)c1ccncc1: ΔH 8.8 kcal/mol
  broken: C-C in BrC(CCC1CO1)c1ccncc1 97.7, Br-H in Br (hydrogen bromide) 87.2
  formed: C-Br in BrC1CO1 (bromooxirane) 74.2, C-H in CCC(Br)c1ccncc1 101.9

C=CC(S)OCC=CC(F)(F)F + CCl (chloromethane) → C=CC(S)OC + FC(F)(F)C=CCCl: ΔH 1.3 kcal/mol
  broken: O-C in C=CC(S)OCC=CC(F)(F)F 69.1, C-Cl in CCl (chloromethane) 83.6
  formed: O-C in C=CC(S)OC 82.3, C-Cl in FC(F)(F)C=CCCl 69.1